A distorted molecule: calculated positions (bohr), displacements from the relaxed shape (bohr), forces (hartree/bohr, ±0.00018) and work on the way back, half of force times distance (hartree); atoms in the order of the SMILES, hydrogens last

## NC[C@@H](S)CF

atom x y z dx dy dz Fx Fy Fz work
N1 2.509 1.181 1.487 0.145 -0.066 -0.026 -0.0875 0.0784 -0.0583 0.0082
C2 1.770 -0.923 0.030 -0.031 0.097 -0.011 0.0103 -0.0267 -0.0316 0.0013
C3 -1.029 -1.436 -0.360 0.010 -0.128 -0.005 0.0129 0.1697 0.0734 0.0110
S4 -2.640 -1.747 2.656 0.069 0.075 0.064 -0.0138 -0.0215 -0.0059 0.0015
C5 -1.999 1.194 -1.451 0.189 0.226 0.206 -0.0810 -0.2414 -0.2019 0.0557
F6 -0.843 1.451 -3.971 0.053 -0.002 -0.069 0.0072 0.0128 0.0354 0.0010
H7 4.041 1.186 2.354 -0.004 0.118 -0.044 0.0729 -0.0172 0.0398 0.0020
H8 2.589 2.831 0.329 0.080 0.062 -0.039 -0.0044 -0.0307 0.0240 0.0016
H9 2.645 -0.934 -1.855 -0.067 0.085 -0.043 0.0000 -0.0047 0.0045 0.0003
H10 2.261 -2.494 1.069 -0.212 0.170 -0.011 0.0281 -0.0409 0.0174 0.0066
H11 -1.574 -2.839 -1.401 -0.189 0.152 0.090 -0.0205 -0.0823 -0.0654 0.0073
H12 -1.463 0.122 3.741 0.028 0.086 -0.068 0.0117 0.0155 0.0082 -0.0006
H13 -4.102 0.858 -2.302 0.061 0.221 -0.185 0.0427 0.0110 0.0371 0.0009
H14 -1.962 2.568 -0.453 0.067 -0.071 0.014 0.0214 0.1779 0.1234 0.0047

Sum of the work: 0.1015 hartree. Energy above the relaxed shape: 0.0946 hartree